Geometry and vibrations, computed (isolated molecules, Å, at the energy minimum):

CC(=O)Nc1ccc2ccc(F)nc2c1, C11H9FN2O

Harmonic vibrations (cm^-1): 26, 33, 62, 125, 133, 146, 243, 296, 301, 317, 372, 440, 463, 480, 501, 510, 541, 613, 636, 639, 642, 684, 745, 784, 792, 816, 822, 862, 880, 951, 978, 984, 998, 1010, 1031, 1058, 1127, 1163, 1212, 1235, 1267, 1268, 1306, 1340, 1386, 1400, 1412, 1453, 1479, 1489, 1497, 1548, 1580, 1631, 1659, 1675, 1769, 3054, 3127, 3171, 3182, 3184, 3189, 3230, 3260, 3631
Zero-point energy: 477.5 kJ/mol
Entropy at 298.15 K (vibrations below 60 cm^-1 counted as 60): 466.8 J/(mol K)
Rotational constants (GHz): 1.888, 0.278, 0.243

24
C11H9FN2O
C 0.452 -1.553 4.291
C 0.827 -0.659 3.132
O 1.753 0.123 3.188
N 0.040 -0.843 2.021
C 0.122 -0.223 0.766
C 1.087 0.771 0.470
C 1.104 1.342 -0.777
C 0.180 0.964 -1.775
C 0.160 1.531 -3.072
C -0.770 1.106 -3.977
C -1.668 0.105 -3.545
F -2.574 -0.305 -4.437
N -1.707 -0.453 -2.386
C -0.779 -0.031 -1.472
C -0.791 -0.613 -0.194
H -0.623 -1.713 4.361
H 0.937 -2.520 4.166
H 0.816 -1.099 5.206
H -0.699 -1.517 2.113
H 1.792 1.063 1.229
H 1.839 2.102 -1.005
H 0.880 2.294 -3.333
H -0.841 1.497 -4.980
H -1.535 -1.371 0.011

CC(=O)Nc1ccc2ccc(N)cc2n1, C11H11N3O

Harmonic vibrations (cm^-1): 23, 42, 65, 120, 132, 152, 243, 282, 302, 309, 316, 359, 438, 444, 474, 487, 512, 574, 594, 629, 643, 655, 660, 697, 753, 786, 787, 816, 826, 864, 874, 951, 966, 968, 1000, 1014, 1033, 1058, 1114, 1142, 1163, 1232, 1245, 1250, 1273, 1319, 1355, 1379, 1405, 1422, 1462, 1481, 1493, 1498, 1557, 1559, 1625, 1650, 1662, 1684, 1762, 3057, 3134, 3164, 3172, 3180, 3187, 3189, 3261, 3571, 3622, 3675
Zero-point energy: 543.1 kJ/mol
Entropy at 298.15 K (vibrations below 60 cm^-1 counted as 60): 474.4 J/(mol K)
Rotational constants (GHz): 1.863, 0.289, 0.250

26
C11H11N3O
C -0.139 4.149 -2.762
C 0.513 3.343 -1.666
O 1.453 3.771 -1.025
N -0.068 2.119 -1.454
C 0.250 1.133 -0.514
C 1.318 1.278 0.406
C 1.542 0.242 1.272
C 0.732 -0.910 1.232
C 0.909 -2.020 2.090
C 0.091 -3.112 2.000
C -0.959 -3.149 1.046
N -1.736 -4.301 0.949
C -1.149 -2.080 0.200
C -0.310 -0.948 0.273
N -0.534 0.081 -0.588
H -0.678 3.534 -3.479
H -0.838 4.851 -2.309
H 0.631 4.720 -3.272
H -0.843 1.854 -2.040
H 1.912 2.174 0.400
H 2.346 0.302 1.994
H 1.706 -1.996 2.822
H 0.240 -3.963 2.652
H -2.630 -4.167 0.507
H -1.821 -4.821 1.806
H -1.939 -2.084 -0.540

CC(=O)Nc1ccc2ccc(N)nc2c1, C11H11N3O

Harmonic vibrations (cm^-1): 27, 41, 62, 121, 132, 146, 241, 290, 299, 308, 356, 387, 437, 467, 474, 482, 509, 538, 548, 614, 637, 640, 649, 693, 756, 785, 788, 815, 825, 856, 876, 948, 964, 979, 991, 1003, 1024, 1058, 1121, 1142, 1164, 1216, 1239, 1269, 1285, 1322, 1372, 1388, 1402, 1418, 1452, 1479, 1496, 1499, 1555, 1575, 1626, 1637, 1670, 1673, 1766, 3053, 3127, 3170, 3176, 3178, 3179, 3198, 3261, 3581, 3632, 3701
Zero-point energy: 543.0 kJ/mol
Entropy at 298.15 K (vibrations below 60 cm^-1 counted as 60): 474.7 J/(mol K)
Rotational constants (GHz): 1.882, 0.285, 0.248

26
C11H11N3O
C -0.369 4.676 1.557
C 0.350 3.613 0.759
O 1.407 3.827 0.200
N -0.291 2.400 0.759
C 0.110 1.181 0.187
C 1.285 1.059 -0.592
C 1.607 -0.166 -1.122
C 0.799 -1.301 -0.909
C 1.098 -2.583 -1.434
C 0.261 -3.626 -1.179
C -0.897 -3.391 -0.377
N -1.775 -4.432 -0.156
N -1.207 -2.224 0.132
C -0.375 -1.173 -0.131
C -0.698 0.085 0.408
H -0.065 4.601 2.600
H -1.451 4.576 1.504
H -0.071 5.648 1.179
H -1.157 2.362 1.268
H 1.905 1.923 -0.756
H 2.505 -0.268 -1.719
H 1.988 -2.720 -2.033
H 0.451 -4.615 -1.571
H -2.427 -4.260 0.589
H -1.385 -5.357 -0.166
H -1.599 0.163 1.004

CC(=O)Nc1ccc2ccc(OC(C)=O)cc2n1, C13H12N2O3

Harmonic vibrations (cm^-1): 26, 33, 44, 55, 64, 82, 85, 138, 148, 172, 231, 293, 308, 324, 330, 370, 436, 467, 481, 507, 511, 574, 595, 611, 627, 645, 652, 676, 695, 767, 785, 790, 809, 825, 869, 888, 921, 958, 968, 979, 1006, 1013, 1029, 1034, 1058, 1071, 1139, 1158, 1191, 1228, 1246, 1251, 1268, 1294, 1350, 1369, 1404, 1409, 1419, 1447, 1479, 1481, 1486, 1487, 1497, 1549, 1555, 1625, 1650, 1676, 1766, 1823, 3056, 3068, 3132, 3144, 3167, 3184, 3184, 3186, 3218, 3224, 3259, 3620
Zero-point energy: 607.9 kJ/mol
Entropy at 298.15 K (vibrations below 60 cm^-1 counted as 60): 550.5 J/(mol K)
Rotational constants (GHz): 1.318, 0.166, 0.151

30
C13H12N2O3
C -0.374 -3.234 -4.840
C -0.365 -1.819 -4.314
O -0.354 -0.855 -5.052
N -0.339 -1.737 -2.944
C -0.266 -0.609 -2.123
C -0.222 0.711 -2.642
C -0.152 1.739 -1.745
C -0.126 1.476 -0.357
C -0.062 2.493 0.625
C -0.042 2.180 1.958
C -0.081 0.824 2.340
O -0.140 0.480 3.687
C 0.882 0.891 4.491
C 0.643 0.431 5.897
O 1.827 1.515 4.101
C -0.147 -0.190 1.427
C -0.174 0.122 0.047
N -0.245 -0.903 -0.843
H -0.816 -3.941 -4.141
H -0.921 -3.250 -5.777
H 0.653 -3.537 -5.038
H -0.357 -2.595 -2.417
H -0.244 0.866 -3.707
H -0.116 2.763 -2.093
H -0.029 3.527 0.308
H 0.011 2.947 2.714
H 0.703 -0.655 5.931
H -0.355 0.718 6.219
H 1.395 0.862 6.547
H -0.186 -1.222 1.740